Calculated geometry (gas phase, Å, at the energy minimum)

CC(=O)NCC(=O)C(=O)CCO, C7H11NO4

Rotational constants (GHz): 1.148, 0.882, 0.673

23
CC(=O)NCC(=O)C(=O)CCO C7H11NO4
C -1.0137 2.5999 -0.7986
O -1.8937 -0.4954 1.5541
H 0.8741 1.4986 -2.1499
H -0.0865 -1.2392 2.2425
H -1.5511 -2.6000 -0.0793
H -1.9530 2.0561 -0.7135
C 0.0867 1.7131 -0.2948
H -1.0735 3.4774 -0.1598
O -0.2505 -1.1437 -1.6708
C 2.0337 0.3803 -0.7721
C 1.4694 -0.8562 -0.0837
C -0.9966 -1.5696 1.7393
O 2.1311 -1.4863 0.7053
H -0.0102 -3.1229 0.6461
C 0.1055 -1.3888 -0.5372
H -0.8676 2.9093 -1.8302
H 2.5701 0.0534 -1.6615
N 1.0449 1.3552 -1.1718
O 0.1250 1.3056 0.8650
H -1.3598 0.3010 1.4436
H -1.4883 -2.2981 2.3822
H 2.7499 0.8131 -0.0762
C -0.6461 -2.2628 0.4215

O=C(N[C@@H]1NCCCS1)c1ccccn1, C10H13N3OS

Rotational constants (GHz): 1.200, 0.286, 0.264

28
O=C(N[C@@H]1NCCCS1)c1ccccn1 C10H13N3OS
C -0.2455 0.2721 -1.2779
H 0.9659 -3.0859 2.7137
C -1.3352 3.3503 0.3512
H 0.3285 -2.3940 -1.3352
H -0.9971 3.9293 1.2004
C -2.8351 2.9895 -1.4751
C 2.2121 -1.5089 1.9786
H 2.1455 -3.6016 1.4982
N 0.7846 0.0386 -0.4449
C -1.0349 1.5135 -0.9675
H 1.5377 -0.7166 2.3088
S 3.0731 -0.9857 0.4714
N -0.6380 2.2475 0.0767
H 2.9943 -1.6143 2.7285
H -3.6840 3.2807 -2.0768
H 2.1045 -1.0093 -1.6680
H -2.9610 4.6662 -0.1238
O -0.5419 -0.4565 -2.2179
H 0.9843 0.7380 0.2532
H -0.1535 -3.5990 0.5813
C 1.4504 -2.8086 1.7752
C -2.4359 3.7615 -0.3921
N 1.0220 -2.3786 -0.5964
H -0.3234 -1.8900 0.9863
C 1.6782 -1.0982 -0.6688
C 0.3968 -2.6661 0.6893
C -2.1208 1.8374 -1.7715
H -2.3714 1.1888 -2.5971